**Proton affinities, calculated (isolated molecules, 298.15 K, machine-learned potential, ±0.6 kcal/mol)**

CSc1cc(C(=O)OCN2CCCCC2)ccc1NN:

ion formed: atom | proton affinity (kcal/mol)
- CSc1cc(C(=O)OC[NH+]2CCCCC2)ccc1NN: N | 235.7
- CSc1cc(C(=O)OCN2CCCCC2)ccc1[NH2+]N: N | 214.6
- CSc1cc(C(=O)OCN2CCCCC2)ccc1N[NH3+]: N | 212.0
- C[SH+]c1cc(C(=O)OCN2CCCCC2)ccc1NN: S | 200.3

C#CCP(C)c1ccccc1C(=O)O:

- C#CC[PH+](C)c1ccccc1C(=O)O: P | 232.5
- C#CCP(C)c1ccccc1C(O)=[OH+]: O | 211.8

N#CN1CCN(Br)CC1:

- N#CN1CC[NH+](Br)CC1: N | 204.0
- [NH+]#CN1CCN(Br)CC1: N | 203.6
- N#C[NH+]1CCN(Br)CC1: N | 188.5